Conformers of CC[Si](C)(C)c1cc2cncnc2cn1 (calculated, gas phase, atoms numbered as in the SMILES, hydrogens last, from a machine-learned potential, ±0.1 kcal/mol)

conformer: shape, relative energy (kcal/mol)
1: C1-C2-Si3-C4 -59°; C2-Si3-C6-C7 -120°, 0.00
2: C1-C2-Si3-C4 61°; C2-Si3-C6-C7 0°, 0.45
3: C1-C2-Si3-C4 -177°; C2-Si3-C6-C7 -60°, 1.42
4: C1-C2-Si3-C4 61°; C2-Si3-C6-C7 62°, 1.70
5: C1-C2-Si3-C4 61°; C2-Si3-C6-C7 180°, 1.81